# Conformers, calculated (gas phase, atoms numbered as in the SMILES, hydrogens last, from a machine-learned potential, ±0.1 kcal/mol)

## CN(C)CC(=O)/C=C\c1ccc(F)cc1

conformer,shape,ΔE (kcal/mol)
1,C1-N2-C4-C5 171°; N2-C4-C5-O6 138°; C4-C5-C7-C8 177°; C7-C8-C9-C10 -178°,0.00
2,C1-N2-C4-C5 171°; N2-C4-C5-O6 140°; C4-C5-C7-C8 155°; C7-C8-C9-C10 -161°,0.06
3,C1-N2-C4-C5 166°; N2-C4-C5-O6 145°; C4-C5-C7-C8 -37°; C7-C8-C9-C10 134°,0.52
4,C1-N2-C4-C5 -168°; N2-C4-C5-O6 7°; C4-C5-C7-C8 64°; C7-C8-C9-C10 37°,1.63

## CN(C)CC(=O)/C=C/c1ccc(N)cc1

conformer,shape,ΔE (kcal/mol)
1,C1-N2-C4-C5 171°; N2-C4-C5-O6 143°; C4-C5-C7-C8 180°; C7-C8-C9-C10 -2°; C11-C12-N13-H28 158°,0.00
2,C1-N2-C4-C5 178°; N2-C4-C5-O6 125°; C4-C5-C7-C8 1°; C7-C8-C9-C10 5°; C11-C12-N13-H28 -158°,0.55
3,C1-N2-C4-C5 -65°; N2-C4-C5-O6 0°; C4-C5-C7-C8 179°; C7-C8-C9-C10 -2°; C11-C12-N13-H28 -25°,1.46

## CN(C)CC(=O)/C=C\c1ccc(N)cc1

conformer,shape,ΔE (kcal/mol)
1,C1-N2-C4-C5 171°; N2-C4-C5-O6 140°; C4-C5-C7-C8 177°; C7-C8-C9-C10 -178°; C11-C12-N13-H28 -26°,0.00
2,C1-N2-C4-C5 -164°; N2-C4-C5-O6 -144°; C4-C5-C7-C8 36°; C7-C8-C9-C10 46°; C11-C12-N13-H28 156°,0.93
3,C1-N2-C4-C5 -67°; N2-C4-C5-O6 12°; C4-C5-C7-C8 60°; C7-C8-C9-C10 35°; C11-C12-N13-H28 157°,1.42
4,C1-N2-C4-C5 -169°; N2-C4-C5-O6 9°; C4-C5-C7-C8 62°; C7-C8-C9-C10 35°; C11-C12-N13-H28 25°,1.84

## CN(C)CC(=O)/C=C/c1ccc([N+](=O)[O-])cc1

conformer,shape,ΔE (kcal/mol)
1,C1-N2-C4-C5 -169°; N2-C4-C5-O6 -142°; C4-C5-C7-C8 -179°; C7-C8-C9-C10 174°; C11-C12-N13-O14 0°,0.00
2,C1-N2-C4-C5 -62°; N2-C4-C5-O6 126°; C4-C5-C7-C8 1°; C7-C8-C9-C10 4°; C11-C12-N13-O14 -180°,0.71
3,C1-N2-C4-C5 -61°; N2-C4-C5-O6 127°; C4-C5-C7-C8 -1°; C7-C8-C9-C10 177°; C11-C12-N13-O14 0°,0.75
4,C1-N2-C4-C5 -66°; N2-C4-C5-O6 0°; C4-C5-C7-C8 -1°; C7-C8-C9-C10 171°; C11-C12-N13-O14 -1°,2.37

## CN(C)CC(=O)/C=C/c1ccccc1

conformer,shape,ΔE (kcal/mol)
1,C1-N2-C4-C5 -68°; N2-C4-C5-O6 145°; C4-C5-C7-C8 178°; C7-C8-C9-C10 -5°,0.00
2,C1-N2-C4-C5 177°; N2-C4-C5-O6 126°; C4-C5-C7-C8 2°; C7-C8-C9-C10 10°,0.57
3,C1-N2-C4-C5 66°; N2-C4-C5-O6 -2°; C4-C5-C7-C8 -178°; C7-C8-C9-C10 -176°,1.55
4,C1-N2-C4-C5 69°; N2-C4-C5-O6 2°; C4-C5-C7-C8 178°; C7-C8-C9-C10 175°,1.72

## CN(C)CC(=O)/C=C\c1ccccc1

conformer,shape,ΔE (kcal/mol)
1,C1-N2-C4-C5 -72°; N2-C4-C5-O6 145°; C4-C5-C7-C8 -36°; C7-C8-C9-C10 134°,0.00
2,C1-N2-C4-C5 171°; N2-C4-C5-O6 142°; C4-C5-C7-C8 165°; C7-C8-C9-C10 13°,0.13
3,C1-N2-C4-C5 -67°; N2-C4-C5-O6 142°; C4-C5-C7-C8 158°; C7-C8-C9-C10 17°,0.14
4,C1-N2-C4-C5 171°; N2-C4-C5-O6 139°; C4-C5-C7-C8 176°; C7-C8-C9-C10 -177°,0.16
5,C1-N2-C4-C5 64°; N2-C4-C5-O6 9°; C4-C5-C7-C8 62°; C7-C8-C9-C10 36°,0.69